Reaction thermochemistry (computed, isolated molecules, 298.15 K, ±0.5 kcal/mol)

reaction: type | heat of reaction (kcal/mol) | Gibbs energy of reaction (kcal/mol) | log10 K
- Fc1snnc1C(F)(F)Cl + hydrogen chloride, Cl = Fc1snnc1C(F)F + chlorine, ClCl: reverse of the chlorination of a saturated carbon | 26.6 | 25.6 | -18.8
- Cc1nnsc1F + FCF = Fc1snnc1C(F)F + methane, C: reverse of the exchange of groups with methane | -0.4 | 1.8 | -1.3
- NCC=NC(S)Cl + hydrogen chloride, Cl = NCC=NCS + chlorine, ClCl: reverse of the chlorination of a saturated carbon | 28.2 | 27.5 | -20.1
- C=NCS + ethylamine, CCN = NCC=NCS + methane, C: reverse of the exchange of groups with methane | -8.8 | -7.3 | 5.3
- NC(Cl)C=NCS + hydrogen chloride, Cl = NCC=NCS + chlorine, ClCl: reverse of the chlorination of a saturated carbon | 33.4 | 32.4 | -23.7
- CC=NCS + methylamine, CN = NCC=NCS + methane, C: reverse of the exchange of groups with methane | -4.4 | -2.6 | 1.9